**Conformers (calculated, gas phase, atoms numbered as in the SMILES, hydrogens last, ±0.004 eV)**

NC(=O)[C@@H]1C[C@H](F)c2nncnc2O[C@@H]1C(=O)O

conformer: shape, energy above the lowest (eV)
1: H19-N1-C2-O3 6°; N1-C2-C4-C5 86°; O14-C15-C16-O17 -170°; C15-C16-O18-H27 178°; hydrogen bond N1-H···O17 1.92 Å, 0.000
2: H19-N1-C2-O3 169°; N1-C2-C4-C5 87°; O14-C15-C16-O17 -169°; C15-C16-O18-H27 -9°; hydrogen bond N1-H···O17 1.89 Å, 0.001
3: H19-N1-C2-O3 167°; N1-C2-C4-C5 -151°; O14-C15-C16-O17 -177°; C15-C16-O18-H27 -1°; hydrogen bond N1-H···O17 2.27 Å, 0.032
4: H19-N1-C2-O3 -3°; N1-C2-C4-C5 -70°; O14-C15-C16-O17 -13°; C15-C16-O18-H27 5°; hydrogen bond O18-H···O3 1.67 Å, 0.070
5: H19-N1-C2-O3 -1°; N1-C2-C4-C5 91°; O14-C15-C16-O17 0°; C15-C16-O18-H27 179°, 0.107

NC(=O)[C@@H]1C[C@H](F)c2nncnc2O[C@H]1C(=O)O

1: H19-N1-C2-O3 164°; N1-C2-C4-C5 -57°; O14-C15-C16-O17 95°; C15-C16-O18-H27 178°, 0.000
2: H19-N1-C2-O3 -9°; N1-C2-C4-C5 178°; O14-C15-C16-O17 101°; C15-C16-O18-H27 176°; hydrogen bond N1-H···O17 2.06 Å, 0.028
3: H19-N1-C2-O3 -168°; N1-C2-C4-C5 42°; O14-C15-C16-O17 -132°; C15-C16-O18-H27 176°, 0.046
4: H19-N1-C2-O3 165°; N1-C2-C4-C5 -157°; O14-C15-C16-O17 158°; C15-C16-O18-H27 9°; hydrogen bond N1-H···O17 2.02 Å, 0.056

C=C(CO/C=C/c1ccco1)c1ccccc1

1: C1-C2-C3-O4 -102°; C2-C3-O4-C5 -178°; C3-O4-C5-C6 -1°; C5-C6-C7-C8 179°; C1-C2-C12-C13 -28°, 0.000
2: C1-C2-C3-O4 -2°; C2-C3-O4-C5 179°; C3-O4-C5-C6 -1°; C5-C6-C7-C8 177°; C1-C2-C12-C13 139°, 0.003
3: C1-C2-C3-O4 -141°; C2-C3-O4-C5 69°; C3-O4-C5-C6 3°; C5-C6-C7-C8 179°; C1-C2-C12-C13 34°, 0.004
4: C1-C2-C3-O4 13°; C2-C3-O4-C5 79°; C3-O4-C5-C6 -6°; C5-C6-C7-C8 178°; C1-C2-C12-C13 147°, 0.010

OCCN(O)c1cc(/N=C/c2cccnn2)c2ccnnc2c1F

1: H25-O1-C2-C3 40°; O1-C2-C3-N4 -62°; C2-C3-N4-O5 -75°; C3-N4-O5-H30 122°; C3-N4-C6-C7 109°, 0.000
2: H25-O1-C2-C3 48°; O1-C2-C3-N4 -76°; C2-C3-N4-O5 58°; C3-N4-O5-H30 116°; C3-N4-C6-C7 114°; hydrogen bond O1-H···O5 2.07 Å, 0.032
3: H25-O1-C2-C3 -75°; O1-C2-C3-N4 73°; C2-C3-N4-O5 58°; C3-N4-O5-H30 118°; C3-N4-C6-C7 114°, 0.080
4: H25-O1-C2-C3 -52°; O1-C2-C3-N4 83°; C2-C3-N4-O5 -60°; C3-N4-O5-H30 142°; C3-N4-C6-C7 -1°; hydrogen bond O1-H···O5 2.07 Å, 0.088

OCCN(O)c1cc(/N=C\c2cccnn2)c2ccnnc2c1F

1: H25-O1-C2-C3 39°; O1-C2-C3-N4 -61°; C2-C3-N4-O5 -75°; C3-N4-O5-H30 121°; C3-N4-C6-C7 109°, 0.000
2: H25-O1-C2-C3 161°; O1-C2-C3-N4 -56°; C2-C3-N4-O5 77°; C3-N4-O5-H30 -49°; C3-N4-C6-C7 122°; hydrogen bond O5-H···O1 1.90 Å, 0.017
3: H25-O1-C2-C3 -52°; O1-C2-C3-N4 83°; C2-C3-N4-O5 -60°; C3-N4-O5-H30 142°; C3-N4-C6-C7 -2°; hydrogen bond O1-H···O5 2.07 Å, 0.058
4: H25-O1-C2-C3 -180°; O1-C2-C3-N4 180°; C2-C3-N4-O5 -75°; C3-N4-O5-H30 123°; C3-N4-C6-C7 112°, 0.092

C=C[C@@H](C)CCC(F)(F)F

1: C1-C2-C3-C4 119°; C2-C3-C5-C6 63°; C3-C5-C6-C7 179°; C5-C6-C7-F8 -60°, 0.000
2: C1-C2-C3-C4 122°; C2-C3-C5-C6 61°; C3-C5-C6-C7 71°; C5-C6-C7-F8 -68°, 0.031
3: C1-C2-C3-C4 -3°; C2-C3-C5-C6 -65°; C3-C5-C6-C7 178°; C5-C6-C7-F8 -180°, 0.039
4: C1-C2-C3-C4 119°; C2-C3-C5-C6 175°; C3-C5-C6-C7 -175°; C5-C6-C7-F8 -180°, 0.045
5: C1-C2-C3-C4 -121°; C2-C3-C5-C6 174°; C3-C5-C6-C7 -175°; C5-C6-C7-F8 -180°, 0.059